**Computed electron affinities of radicals (isolated molecules, 298.15 K, from a machine-learned potential, ±3 kJ/mol)**

| radical | anion | electron affinity (kJ/mol) |
| --- | --- | --- |
| [C]#CC1CC(S)CCC1Cc1ccccc1 | [C-]#CC1CC(S)CCC1Cc1ccccc1 | 320 |
| C#CC1CC([S])CCC1Cc1ccccc1 | C#CC1CC([S-])CCC1Cc1ccccc1 | 226 |